Vibrations (computed, gas phase, harmonic)

**CO[C@@H]1CCC[C@H](C(C)C)O1, C9H18O2**

Frequencies (harmonic, cm-1): 52, 86, 120, 140, 146, 196, 222, 233, 257, 284, 324, 390, 403, 412, 444, 502, 509, 555, 602, 834, 861, 887, 920, 933, 938, 944, 976, 1004, 1044, 1068, 1106, 1112, 1122, 1162, 1182, 1186, 1196, 1204, 1214, 1239, 1258, 1286, 1310, 1341, 1347, 1358, 1376, 1383, 1401, 1406, 1417, 1422, 1430, 1478, 1482, 1488, 1494, 1496, 1500, 1504, 1512, 1520, 1524, 2902, 2931, 3012, 3024, 3026, 3028, 3033, 3035, 3054, 3085, 3096, 3096, 3098, 3105, 3110, 3123, 3137, 3150
Zero-point energy: 7.178 eV
Entropy at 298.15 K (vibrations below 60 cm^-1 counted as 60): 447.9 J/(mol K)
Rotational constants (GHz): 1.536, 0.814, 0.559

**CO[C@@H]1CCC[C@@H](C(F)(F)F)O1, C7H11F3O2**

Frequencies (harmonic, cm-1): 60, 73, 103, 138, 164, 205, 225, 285, 308, 319, 393, 409, 452, 501, 571, 573, 585, 676, 736, 826, 862, 893, 924, 930, 983, 1023, 1070, 1093, 1110, 1134, 1173, 1176, 1190, 1201, 1222, 1234, 1256, 1297, 1317, 1351, 1373, 1392, 1394, 1403, 1410, 1448, 1481, 1482, 1492, 1499, 1506, 1522, 3020, 3035, 3041, 3054, 3055, 3059, 3093, 3100, 3112, 3116, 3153
Zero-point energy: 5.039 eV
Entropy at 298.15 K (vibrations below 60 cm^-1 counted as 60): 439.0 J/(mol K)
Rotational constants (GHz): 1.424, 0.705, 0.564

**CO[C@@H]1CCC[C@H](C)O1, C7H14O2**

Frequencies (harmonic, cm-1): 98, 129, 163, 176, 226, 243, 280, 325, 404, 436, 476, 515, 557, 565, 824, 860, 909, 918, 920, 984, 1016, 1038, 1065, 1120, 1124, 1164, 1178, 1186, 1204, 1214, 1236, 1260, 1290, 1339, 1347, 1360, 1381, 1403, 1408, 1423, 1431, 1478, 1482, 1488, 1493, 1496, 1505, 1507, 1522, 2905, 2956, 3012, 3025, 3032, 3045, 3054, 3084, 3090, 3098, 3111, 3126, 3132, 3150
Zero-point energy: 5.640 eV
Entropy at 298.15 K (vibrations below 60 cm^-1 counted as 60): 391.0 J/(mol K)
Rotational constants (GHz): 2.397, 1.313, 0.904

**CO[C@@H]1CCC[C@@H](C=O)O1, C7H12O3**

Frequencies (harmonic, cm-1): 45, 93, 113, 136, 196, 218, 240, 315, 363, 396, 457, 484, 585, 610, 714, 811, 849, 876, 914, 936, 985, 996, 1065, 1092, 1104, 1122, 1141, 1175, 1187, 1202, 1232, 1248, 1292, 1320, 1349, 1368, 1390, 1398, 1399, 1410, 1414, 1479, 1481, 1488, 1498, 1504, 1520, 1785, 2948, 2988, 3016, 3032, 3044, 3053, 3055, 3086, 3100, 3111, 3115, 3150
Zero-point energy: 5.127 eV
Entropy at 298.15 K (vibrations below 60 cm^-1 counted as 60): 411.8 J/(mol K)
Rotational constants (GHz): 1.996, 1.043, 0.786

**CO[C@@H]1CCC[C@@H](CN)O1, C7H15NO2**

Frequencies (harmonic, cm-1): 84, 100, 138, 154, 210, 228, 237, 293, 314, 361, 411, 444, 475, 536, 589, 717, 802, 850, 878, 882, 910, 955, 980, 1001, 1056, 1067, 1086, 1103, 1135, 1159, 1173, 1190, 1197, 1210, 1236, 1247, 1293, 1309, 1344, 1370, 1386, 1391, 1401, 1407, 1412, 1452, 1478, 1481, 1486, 1499, 1503, 1506, 1523, 1650, 2986, 3010, 3022, 3024, 3034, 3049, 3053, 3076, 3085, 3086, 3096, 3109, 3146, 3508, 3594
Zero-point energy: 6.148 eV
Entropy at 298.15 K (vibrations below 60 cm^-1 counted as 60): 413.1 J/(mol K)
Rotational constants (GHz): 1.667, 1.218, 0.811

**CO[C@@H]1CCC[C@H](CN)O1, C7H15NO2**

Frequencies (harmonic, cm-1): 80, 98, 135, 148, 174, 202, 256, 286, 290, 387, 402, 460, 496, 516, 559, 567, 837, 857, 879, 910, 915, 950, 987, 1031, 1062, 1068, 1102, 1120, 1136, 1167, 1179, 1184, 1203, 1222, 1231, 1258, 1286, 1307, 1339, 1347, 1367, 1382, 1395, 1417, 1430, 1452, 1478, 1483, 1489, 1496, 1505, 1508, 1520, 1651, 2914, 2978, 2993, 3014, 3028, 3034, 3055, 3076, 3086, 3092, 3095, 3112, 3150, 3508, 3594
Zero-point energy: 6.133 eV
Entropy at 298.15 K (vibrations below 60 cm^-1 counted as 60): 417.9 J/(mol K)
Rotational constants (GHz): 1.582, 1.150, 0.703